# Conformers of C=C(C)[C@@H]1NC(=O)[C@H]1OC(F)(F)F (calculated, gas phase, atoms numbered as in the SMILES, hydrogens last, machine-learned potential, ±0.4 kJ/mol)

conformer,shape,energy above the lowest (kJ/mol)
1,C1-C2-C4-N5 8°; C6-C8-O9-C10 -171°; C8-O9-C10-F11 59°,0.0
2,C1-C2-C4-N5 -140°; C6-C8-O9-C10 -173°; C8-O9-C10-F11 -58°,1.6
3,C1-C2-C4-N5 -135°; C6-C8-O9-C10 -105°; C8-O9-C10-F11 56°,4.4
4,C1-C2-C4-N5 3°; C6-C8-O9-C10 65°; C8-O9-C10-F11 81°,7.1